# Tautomers (computed, isolated molecules, 298.15 K, ±0.6 kcal/mol)

tautomer A                tautomer B                ΔH (A to B) (kcal/mol)  ΔG (A to B) (kcal/mol)
CC(=O)NCNC(=O)OCC(C)C     C=C(O)NCN=C(O)OCC(C)C     45.2                    46.5
CC(=O)NCNC(=O)OCC(C)C     CC(=O)NCN=C(O)OCC(C)C     16.4                    17.5
CC(=O)NCNC(=O)OCC(C)C     CC(O)=NCNC(=O)OCC(C)C     16.2                    15.4
CC(=O)NCNC(=O)OCC(C)C     C=C(O)NCNC(=O)OCC(C)C     25.7                    26.9
NC(=O)CC(=O)c1cccc(Cl)c1  NC(O)=CC(=O)c1cccc(Cl)c1  2.8                     2.9
NC(=O)CC(=O)c1cccc(Cl)c1  NC(=O)C=C(O)c1cccc(Cl)c1  -1.4                    -1.1
NC(=O)CC(=O)c1cccc(Cl)c1  N=C(O)CC(=O)c1cccc(Cl)c1  13.4                    13.5
NC(=O)CC(=O)c1cccc(Cl)c1  N=C(O)C=C(O)c1cccc(Cl)c1  12.4                    13.3
Oc1ccsn1                  O=c1ccs[nH]1              5.2                     4.4